Computed reaction energies (isolated molecules, 298.15 K, from a machine-learned potential, ±3 kJ/mol)

reaction: reaction enthalpy (kJ/mol), Gibbs energy of reaction (kJ/mol)
COC(=O)N1CCN(SC)CC1 + O ⇌ CO + CSN1CCN(C(=O)O)CC1: 17.0, 12.0
COC(=O)N1CCN(SC)CC1 + ClCl ⇌ COC(=O)N1CCN(SC)CC1Cl + Cl: -132.1, -129.3
COC(=O)N1CCN(SC)CC1 + ClCl ⇌ COC(=O)N1CCN(SCCl)CC1 + Cl: -89.2, -88.5